Computed conformers (gas phase, atoms numbered as in the SMILES, hydrogens last, ±0.004 eV)

**C#Cc1cccc(/C=C\C2CC2)c1**

| conformer | shape | energy above the lowest (eV) |
| --- | --- | --- |
| 1 | C6-C7-C8-C9 38°; C8-C9-C10-C11 160° | 0.000 |
| 2 | C6-C7-C8-C9 -148°; C8-C9-C10-C11 47° | 0.057 |
| 3 | C6-C7-C8-C9 -32°; C8-C9-C10-C11 -47° | 0.065 |

**C#Cc1cccc(/C=C/C=O)c1**

| conformer | shape | energy above the lowest (eV) |
| --- | --- | --- |
| 1 | C6-C7-C8-C9 0°; C8-C9-C10-O11 -180° | 0.000 |
| 2 | C6-C7-C8-C9 -180°; C8-C9-C10-O11 -180° | 0.003 |
| 3 | C6-C7-C8-C9 179°; C8-C9-C10-O11 0° | 0.084 |
| 4 | C6-C7-C8-C9 -3°; C8-C9-C10-O11 0° | 0.088 |